Reaction enthalpies from bond strengths, calculated (isolated molecules, 298.15 K, bond dissociation enthalpies in kcal/mol, ±0.4 kcal/mol)

CC(C)(C#N)CF + CCl (chloromethane) -> CC (ethane) + CC(Cl)(C#N)CF: ΔH 4.0 kcal/mol
  broken: C-C in CC(C)(C#N)CF 81.9, C-Cl in CCl (chloromethane) 83.6
  formed: C-C in CC (ethane) 90.0, C-Cl in CC(Cl)(C#N)CF 71.5

CC(C)(C)C (neopentane) + N (ammonia) -> CC(C)(C)N + C (methane): ΔH 4.3 kcal/mol
  broken: C-C in CC(C)(C)C (neopentane) 87.6, N-H in N (ammonia) 107.2
  formed: C-N in CC(C)(C)N 85.8, C-H in C (methane) 104.7